# Deprotonation enthalpies (computed, gas phase, 298.15 K, ±2 kJ/mol)

## CC(=O)OCCC(C)N

ion formed: atom, deprotonation enthalpy (kJ/mol)
[CH2-]C(=O)OCCC(C)N: C, 1534.9
CC(=O)OCCC(C)[NH-]: N, 1629.4

## CC(=O)OCCC(C)N(C)C

[CH2-]C(=O)OCCC(C)N(C)C: C, 1554.0

## CC(=O)OCCC(C)OC(C)=O

[CH2-]C(=O)OCCC(C)OC(C)=O: C, 1547.4
[CH2-]C(=O)OC(C)CCOC(C)=O: C, 1548.2

## CC(=O)OCCC(C)S

CC(=O)OCCC(C)[S-]: S, 1458.1
[CH2-]C(=O)OCCC(C)S: C, 1520.2